Electron affinities of radicals, calculated (isolated molecules, 298.15 K, ±0.02 eV):

radical,anion,electron affinity (eV)
[CH2]C(=O)NCNCC#N,[CH2-]C(=O)NCNCC#N,1.796
CC(=O)[N]CNCC#N,CC(=O)[N-]CNCC#N,3.213
CC(=O)NC[N]CC#N,CC(=O)NC[N-]CC#N,2.114
CC(=O)NCN[CH]C#N,CC(=O)NCN[CH-]C#N,1.405
CC(C)(C)C1CCCC(C(C)(C)C)[N]1,CC(C)(C)C1CCCC(C(C)(C)C)[N-]1,1.101
[CH2]C(=O)Oc1cc2ccccc2[nH]1,[CH2-]C(=O)Oc1cc2ccccc2[nH]1,2.635
CC(=O)OC1=Cc2ccccc2[N]1,CC(=O)Oc1cc2ccccc2[n-]1,2.803
C[Si](C)(C)C[Si](C)([CH]C=O)c1cccc(O)c1,C[Si](C)(C)C[Si](C)([CH-]C=O)c1cccc(O)c1,2.561
C[Si](C)(C)C[Si](C)(CC=O)c1cccc([O])c1,C[Si](C)(C)C[Si](C)(CC=O)c1cccc([O-])c1,2.701